Computed conformers (gas phase, atoms numbered as in the SMILES, hydrogens last, ±0.004 eV):

O=C(N[C@H]1CO[C@H]2CCC[C@H](C(F)F)[C@@H]12)c1cnsn1

| conformer | shape | energy above the lowest (eV) |
| --- | --- | --- |
| 1 | O1-C2-N3-C4 3°; C2-N3-C4-C5 151°; C10-C11-C12-F13 61°; O1-C2-C16-C17 0°; O6 on C7 axial; C12 on C11 equatorial; C4 on C15 equatorial | 0.000 |
| 2 | O1-C2-N3-C4 -5°; C2-N3-C4-C5 159°; C10-C11-C12-F13 54°; O1-C2-C16-C17 1°; O6 on C7 axial; C12 on C11 equatorial; C4 on C15 equatorial | 0.070 |
| 3 | O1-C2-N3-C4 3°; C2-N3-C4-C5 -173°; C10-C11-C12-F13 -63°; O1-C2-C16-C17 1° | 0.170 |
| 4 | O1-C2-N3-C4 -3°; C2-N3-C4-C5 124°; C10-C11-C12-F13 65°; O1-C2-C16-C17 0° | 0.194 |
| 5 | O1-C2-N3-C4 -3°; C2-N3-C4-C5 159°; C10-C11-C12-F13 47°; O1-C2-C16-C17 -2° | 0.236 |

Cc1ccc(/C=C/C(=O)CC(F)(F)F)cc1

| conformer | shape | energy above the lowest (eV) |
| --- | --- | --- |
| 1 | C4-C5-C6-C7 178°; C6-C7-C8-O9 2°; C7-C8-C10-C11 69°; C8-C10-C11-F12 53° | 0.000 |
| 2 | C4-C5-C6-C7 -4°; C6-C7-C8-O9 1°; C7-C8-C10-C11 68°; C8-C10-C11-F12 53° | 0.003 |
| 3 | C4-C5-C6-C7 178°; C6-C7-C8-O9 179°; C7-C8-C10-C11 -86°; C8-C10-C11-F12 67° | 0.009 |
| 4 | C4-C5-C6-C7 4°; C6-C7-C8-O9 180°; C7-C8-C10-C11 -179°; C8-C10-C11-F12 -62° | 0.026 |
| 5 | C4-C5-C6-C7 177°; C6-C7-C8-O9 0°; C7-C8-C10-C11 -178°; C8-C10-C11-F12 -62° | 0.029 |

Cc1ccc(/C=C\C(=O)CC(F)(F)F)cc1

| conformer | shape | energy above the lowest (eV) |
| --- | --- | --- |
| 1 | C4-C5-C6-C7 -145°; C6-C7-C8-O9 -133°; C7-C8-C10-C11 -162°; C8-C10-C11-F12 174° | 0.000 |
| 2 | C4-C5-C6-C7 -39°; C6-C7-C8-O9 136°; C7-C8-C10-C11 -93°; C8-C10-C11-F12 -63° | 0.008 |
| 3 | C4-C5-C6-C7 -43°; C6-C7-C8-O9 136°; C7-C8-C10-C11 -68°; C8-C10-C11-F12 70° | 0.016 |
| 4 | C4-C5-C6-C7 -132°; C6-C7-C8-O9 -154°; C7-C8-C10-C11 137°; C8-C10-C11-F12 -171° | 0.040 |
| 5 | C4-C5-C6-C7 -105°; C6-C7-C8-O9 -180°; C7-C8-C10-C11 -112°; C8-C10-C11-F12 173° | 0.080 |

C=Cc1cc(C(F)(F)F)on1

| conformer | shape | energy above the lowest (eV) |
| --- | --- | --- |
| 1 | C1-C2-C3-C4 -1°; C4-C5-C6-F7 -120° | 0.000 |
| 2 | C1-C2-C3-C4 180°; C4-C5-C6-F7 -120° | 0.065 |
| 3 | C1-C2-C3-C4 -180°; C4-C5-C6-F7 -179° | 0.121 |